## Conformers, computed (isolated molecules, atoms numbered as in the SMILES, hydrogens last, ±0.4 kJ/mol)

### NC[C@](N)(O)CC(=O)O

conformer: shape | relative energy (kJ/mol)
1: H10-N1-C2-C3 85°; N1-C2-C3-N4 175°; C2-C3-N4-H14 -167°; C2-C3-O5-H16 -40°; C2-C3-C6-C7 -53°; hydrogen bond O5-H···N1 2.18 Å; hydrogen bond O9-H···N4 1.86 Å | 0.0
2: H10-N1-C2-C3 -74°; N1-C2-C3-N4 68°; C2-C3-N4-H14 73°; C2-C3-O5-H16 35°; C2-C3-C6-C7 57°; hydrogen bond O5-H···N1 2.03 Å; hydrogen bond O9-H···O5 1.80 Å | 6.1
3: H10-N1-C2-C3 70°; N1-C2-C3-N4 54°; C2-C3-N4-H14 -39°; C2-C3-O5-H16 151°; C2-C3-C6-C7 -64°; hydrogen bond N4-H···O8 2.20 Å | 7.3
4: H10-N1-C2-C3 -173°; N1-C2-C3-N4 -173°; C2-C3-N4-H14 176°; C2-C3-O5-H16 77°; C2-C3-C6-C7 -53°; hydrogen bond O9-H···N1 1.87 Å | 9.5
5: H10-N1-C2-C3 -83°; N1-C2-C3-N4 -64°; C2-C3-N4-H14 43°; C2-C3-O5-H16 80°; C2-C3-C6-C7 53°; hydrogen bond O9-H···O5 1.87 Å | 12.3

### NC[C@](N)(O)CC1CC1

1: H10-N1-C2-C3 -156°; N1-C2-C3-N4 169°; C2-C3-N4-H14 -69°; C2-C3-O5-H16 -36°; C2-C3-C6-C7 179°; hydrogen bond O5-H···N1 2.11 Å | 0.0
2: H10-N1-C2-C3 -156°; N1-C2-C3-N4 171°; C2-C3-N4-H14 180°; C2-C3-O5-H16 -38°; C2-C3-C6-C7 -57°; hydrogen bond O5-H···N1 2.14 Å | 1.2
3: H10-N1-C2-C3 150°; N1-C2-C3-N4 65°; C2-C3-N4-H14 -63°; C2-C3-O5-H16 44°; C2-C3-C6-C7 -58°; hydrogen bond O5-H···N1 2.23 Å | 2.5
4: H10-N1-C2-C3 -70°; N1-C2-C3-N4 66°; C2-C3-N4-H14 -170°; C2-C3-O5-H16 38°; C2-C3-C6-C7 180°; hydrogen bond O5-H···N1 2.10 Å | 3.0
5: H10-N1-C2-C3 -174°; N1-C2-C3-N4 53°; C2-C3-N4-H14 -33°; C2-C3-O5-H16 152°; C2-C3-C6-C7 -66° | 3.4

### NC[C@](N)(O)CCO

1: H9-N1-C2-C3 168°; N1-C2-C3-N4 66°; C2-C3-N4-H13 -165°; C2-C3-O5-H15 37°; C2-C3-C6-C7 174°; hydrogen bond O5-H···N1 2.07 Å; hydrogen bond O8-H···O5 1.97 Å | 0.0
2: H9-N1-C2-C3 57°; N1-C2-C3-N4 -67°; C2-C3-N4-H13 -68°; C2-C3-O5-H15 -81°; C2-C3-C6-C7 50°; hydrogen bond O5-H···O8 1.95 Å | 3.7
3: H9-N1-C2-C3 157°; N1-C2-C3-N4 -59°; C2-C3-N4-H13 50°; C2-C3-O5-H15 178°; C2-C3-C6-C7 175°; hydrogen bond O8-H···N4 1.97 Å | 5.7
4: H9-N1-C2-C3 71°; N1-C2-C3-N4 61°; C2-C3-N4-H13 59°; C2-C3-O5-H15 71°; C2-C3-C6-C7 177°; hydrogen bond O8-H···O5 1.98 Å | 10.5
5: H9-N1-C2-C3 82°; N1-C2-C3-N4 174°; C2-C3-N4-H13 -64°; C2-C3-O5-H15 -40°; C2-C3-C6-C7 -59°; hydrogen bond O5-H···N1 2.18 Å | 11.8